Calculated positions (Å) and forces (eV/Å, ±0.009), distorted molecules. Atoms in the order of the SMILES, hydrogens last

# N#CCC(=N)C#N

Energy above the relaxed shape: 1.076 eV

{"atoms": ["N", "C", "C", "C", "N", "C", "N", "H", "H", "H"],
 "positions": [[0.088, -2.779, 0.545], [-0.195, -1.771, -0.015], [-0.298, -0.492, -0.817], [0.27, 0.611, -0.065], [1.205, 1.338, -0.515], [-0.457, 0.97, 1.262], [-1.006, 1.104, 2.204], [0.387, -0.628, -1.735], [-1.255, -0.445, -1.016], [1.256, 2.178, 0.169]],
 "forces": [[-1.026, 2.71, -1.406], [1.46, -2.101, 0.889], [5.797, -3.467, 0.096], [-1.244, 2.226, 2.488], [-0.227, 1.886, 1.545], [4.952, -2.06, -8.935], [-4.04, 1.229, 7.042], [-1.412, 0.177, 1.202], [-4.815, 1.055, -1.453], [0.555, -1.655, -1.465]]}

# C=C[C@@H](N)O/C=C\Oc1ccccc1

Energy above the relaxed shape: 10.912 eV

{"atoms": ["C", "C", "C", "N", "O", "C", "C", "O", "C", "C", "C", "C", "C", "C", "H", "H", "H", "H", "H", "H", "H", "H", "H", "H", "H", "H", "H"],
 "positions": [[-3.472, 1.357, 2.815], [-2.47, 0.872, 2.614], [-1.273, 0.522, 1.51], [-1.355, -0.81, 1.155], [-2.026, 1.45, 0.604], [-1.404, 1.785, -0.57], [-0.003, 1.486, -0.953], [0.921, 0.663, 0.022], [1.511, -0.181, -0.833], [2.666, -0.709, 0.015], [3.398, -1.644, -0.664], [2.968, -2.266, -1.834], [1.956, -1.635, -2.751], [1.043, -0.71, -2.31], [-3.836, 2.155, 2.152], [-3.89, 1.368, 3.929], [-2.005, 0.027, 3.249], [-0.325, 1.019, 1.891], [-0.712, -0.901, 0.301], [-2.478, -1.174, 0.866], [-1.96, 2.557, -1.39], [0.246, 1.799, -1.733], [3.03, -0.127, 0.839], [4.324, -1.994, -0.177], [3.707, -3.119, -2.451], [1.715, -2.056, -3.822], [0.222, -0.41, -2.646]],
 "forces": [[-16.971, 10.611, 5.096], [21.388, -14.405, -1.52], [-5.282, 4.432, 1.781], [-1.514, -1.824, -2.769], [2.023, 0.987, -3.92], [3.65, 0.666, -2.116], [-8.939, -4.206, 15.923], [-3.941, 3.41, -4.529], [2.446, -3.15, 0.697], [-2.612, 1.176, -4.878], [1.171, -1.932, 0.599], [1.242, -0.49, -4.923], [0.071, -2.63, -0.243], [9.051, -0.894, 8.648], [-0.443, -0.404, 0.255], [0.298, -0.358, -2.686], [-1.428, 1.406, 0.873], [-1.081, -1.266, -0.942], [-1.381, -0.487, 1.533], [4.465, 1.831, 1.066], [1.252, -2.435, 2.631], [4.996, 4.345, -11.75], [-0.268, -0.032, 0.321], [-0.492, -0.103, -0.432], [-2.207, 2.629, 2.218], [0.939, 0.491, 2.293], [-6.428, 2.633, -3.23]]}

# OCCc1cc(CCl)on1

Energy above the relaxed shape: 1.006 eV

{"atoms": ["O", "C", "C", "C", "C", "C", "C", "Cl", "O", "N", "H", "H", "H", "H", "H", "H", "H", "H"],
 "positions": [[-1.312, -2.52, 1.485], [-1.246, -1.252, 2.157], [-0.085, -0.488, 1.844], [0.054, 0.006, 0.359], [1.006, 0.79, -0.229], [0.578, 0.79, -1.506], [1.034, 1.505, -2.77], [2.471, 2.513, -2.533], [-0.483, 0.075, -1.746], [-0.894, -0.504, -0.528], [-1.511, -2.278, 0.61], [-1.233, -1.475, 3.176], [-2.179, -0.66, 2.074], [0.871, -1.075, 1.92], [0.053, 0.426, 2.417], [1.82, 1.41, 0.182], [0.173, 2.19, -3.195], [1.297, 0.688, -3.514]],
 "forces": [[0.205, 0.644, 1.796], [-2.637, -1.277, -0.09], [4.204, 1.935, -3.067], [-4.215, -3.555, 1.4], [1.109, 1.429, -0.281], [1.245, 2.02, -2.506], [-1.166, -0.21, -1.047], [-0.14, -0.11, 0.113], [-0.869, -0.874, 0.46], [2.52, 1.618, 1.701], [-0.337, 0.123, -1.973], [0.218, -0.604, 1.764], [0.317, -0.285, -0.584], [-0.932, 0.258, 0.534], [-0.227, -0.125, 0.494], [-0.654, -0.735, -0.253], [1.749, -1.504, 0.859], [-0.389, 1.253, 0.679]]}

# OC[C@@H](O)Cc1cccs1

Energy above the relaxed shape: 1.555 eV

{"atoms": ["O", "C", "C", "O", "C", "C", "C", "C", "C", "S", "H", "H", "H", "H", "H", "H", "H", "H", "H", "H"],
 "positions": [[0.057, -1.9, 3.295], [0.858, -1.318, 2.308], [0.032, -0.596, 1.16], [-0.645, 0.463, 1.871], [0.947, -0.096, 0.04], [0.224, 0.499, -1.056], [-0.235, -0.059, -2.211], [-0.981, 1.017, -2.944], [-1.075, 2.148, -2.384], [-0.28, 2.228, -0.958], [-0.46, -1.086, 3.519], [1.63, -0.616, 2.684], [1.434, -2.183, 1.805], [-0.563, -1.335, 0.745], [-1.126, 0.883, 1.222], [1.733, 0.552, 0.5], [1.594, -0.949, -0.349], [-0.086, -1.055, -2.389], [-1.457, 0.649, -3.964], [-1.612, 2.96, -2.76]],
 "forces": [[-0.8, 2.205, 0.081], [1.609, -1.212, -2.807], [2.709, 0.463, 2.742], [1.764, -2.277, 0.916], [2.489, -1.145, 1.483], [-0.749, 1.925, -0.834], [-0.973, 4.885, 0.941], [-0.252, -8.842, -5.184], [-0.886, 3.487, 0.55], [1.75, -0.928, 2.667], [0.019, -1.367, 0.437], [-0.516, -0.177, 0.12], [-0.785, 1.265, 0.711], [-1.993, -1.138, -0.606], [-1.962, 1.841, -1.916], [-0.765, 0.034, -0.398], [-1.095, 0.646, 0.417], [0.153, -2.208, -1.062], [0.849, 1.377, 2.158], [-0.563, 1.167, -0.414]]}

# C#CC/C(=N\O)[N+](=O)[O-]

Energy above the relaxed shape: 6.323 eV

{"atoms": ["C", "C", "C", "C", "N", "O", "N", "O", "O", "H", "H", "H", "H"],
 "positions": [[0.881, -2.189, -0.955], [0.8, -1.185, -0.168], [0.635, -0.456, 0.687], [-0.292, 0.602, 0.263], [-1.425, 1.129, 0.715], [-1.775, 0.385, 1.751], [0.221, 1.608, -0.976], [1.282, 1.405, -1.307], [-0.772, 2.092, -1.536], [0.835, -2.992, -1.957], [1.526, 0.184, 0.728], [0.149, -0.917, 1.705], [-2.628, 0.458, 1.895]],
 "forces": [[-0.49, 1.258, -0.842], [3.805, -23.081, -22.845], [-4.463, 16.356, 20.074], [-3.187, 5.463, -0.691], [3.524, -1.2, -2.277], [5.177, -2.377, 1.561], [-9.115, -2.806, 3.191], [6.829, 0.228, -2.469], [1.903, 0.775, -0.077], [0.294, 3.019, 3.783], [0.592, 0.003, 1.521], [1.583, 1.31, -1.816], [-6.452, 1.054, 0.887]]}

# CCC(=O)OOC(C)=O

Energy above the relaxed shape: 0.332 eV

{"atoms": ["C", "C", "C", "O", "O", "O", "C", "C", "O", "H", "H", "H", "H", "H", "H", "H", "H"],
 "positions": [[1.605, 2.625, -0.513], [0.522, 1.736, -1.094], [0.015, 0.7, -0.029], [0.55, 0.45, 0.97], [-1.091, 0.157, -0.548], [-1.567, -0.874, 0.353], [-0.786, -2.014, 0.227], [-1.281, -2.986, 1.238], [0.063, -2.109, -0.556], [1.939, 3.338, -1.28], [2.409, 2.073, -0.162], [1.209, 3.215, 0.331], [0.906, 1.132, -1.92], [-0.375, 2.312, -1.445], [-0.693, -2.837, 2.118], [-2.326, -2.888, 1.395], [-1.141, -4.015, 0.861]],
 "forces": [[-1.752, 1.623, -0.507], [-1.112, -0.392, 0.61], [0.612, 2.546, -3.51], [0.954, -0.95, 2.693], [-0.969, -1.019, 0.304], [-0.282, 0.209, 0.012], [-2.292, 0.638, 1.257], [0.458, -1.284, -0.981], [2.375, -0.515, -1.854], [0.002, -0.26, 0.256], [1.502, -1.047, 0.56], [0.152, -0.238, -0.326], [-0.151, 0.133, -0.033], [0.915, -0.484, 0.163], [0.082, -0.004, 0.71], [-0.782, 0.447, 0.488], [0.288, 0.596, 0.16]]}

# C=C[C@@H]1O[C@@H]1O

Energy above the relaxed shape: 3.988 eV

{"atoms": ["C", "C", "C", "O", "C", "O", "H", "H", "H", "H", "H", "H"],
 "positions": [[0.806, -0.897, 1.264], [-0.232, -1.232, 0.173], [-0.117, -0.316, -0.925], [0.889, 0.537, -1.314], [-0.393, 1.095, -0.744], [-0.689, 1.826, 0.247], [1.547, -0.117, 1.247], [0.524, -1.353, 2.27], [-0.859, -1.821, 0.452], [-0.387, -1.014, -1.77], [-0.939, 1.573, -1.807], [-0.491, 1.31, 0.984]],
 "forces": [[-5.424, -2.455, -1.277], [14.207, 9.493, 4.112], [-2.664, -3.649, -2.65], [1.554, 1.445, 2.663], [-2.396, -0.038, -10.713], [0.192, 2.286, 1.491], [0.124, -0.069, -0.504], [0.976, 0.436, -1.383], [-7.641, -6.81, 2.235], [-0.785, 1.679, -0.224], [1.436, -1.184, 3.327], [0.421, -1.133, 2.922]]}

# C#C/C=C/[C@@H](O)[Si](C)(C)C

Energy above the relaxed shape: 5.599 eV

{"atoms": ["C", "C", "C", "C", "C", "O", "Si", "C", "C", "C", "H", "H", "H", "H", "H", "H", "H", "H", "H", "H", "H", "H", "H", "H"],
 "positions": [[-0.722, -3.502, 3.207], [-0.861, -2.485, 2.312], [-1.17, -1.295, 1.73], [-0.905, -1.281, 0.409], [-1.072, -0.099, -0.469], [-1.965, 0.971, 0.117], [0.449, 0.828, -0.901], [1.561, -0.288, -1.573], [1.271, 1.559, 0.753], [0.222, 2.264, -1.935], [-0.636, -4.175, 3.712], [-1.623, -0.503, 2.167], [-0.561, -2.151, -0.251], [-1.57, -0.239, -1.507], [-2.737, 0.476, 0.457], [1.116, -0.804, -2.511], [2.627, 0.217, -2.025], [1.894, -1.385, -1.134], [2.263, 1.943, 0.601], [0.636, 2.163, 1.316], [1.506, 0.613, 1.509], [-0.408, 1.879, -2.99], [-0.398, 3.011, -1.488], [0.96, 2.842, -2.334]],
 "forces": [[-2.777, 20.534, -16.117], [0.974, -9.017, 8.7], [1.249, -1.487, -3.638], [0.058, 0.055, -2.821], [-3.065, 1.909, -0.842], [0.288, -1.535, 0.239], [1.049, 2.619, 4.43], [5.503, -5.455, -4.198], [0.478, -4.822, 0.218], [-4.346, -1.433, -3.589], [1.87, -13.491, 9.822], [-1.007, 2.252, 1.646], [-0.231, 0.894, 1.8], [0.738, -0.83, 1.472], [0.489, 0.531, -0.311], [0.393, 1.278, 0.817], [-2.947, -1.32, 1.381], [-0.684, 3.107, -0.084], [0.223, 0.61, -0.273], [-0.898, 1.375, 0.754], [-0.701, 2.04, -1.83], [1.493, 1.103, 2.836], [-0.931, 0.181, 0.496], [2.782, 0.898, -0.907]]}